Reaction enthalpies from bond strengths, computed (gas phase, 298.15 K, bond dissociation enthalpies in kcal/mol, from a machine-learned potential, ±0.5 kcal/mol)

CC(CC(=O)O)=NO + hydrogen sulfide (S) → CC(CC(=O)S)=NO + water (O): ΔH 6.9 kcal/mol
  broken: C-O in CC(CC(=O)O)=NO 109.2, S-H in hydrogen sulfide (S) 90.9
  formed: C-S in CC(CC(=O)S)=NO 74.6, O-H in water (O) 118.6

CC(=O)C1=CC1C + hydrogen chloride (Cl) → CC(=O)C1=CC1CCl + hydrogen ([H][H]): ΔH 15.2 kcal/mol
  broken: C-H in CC(=O)C1=CC1C 97.5, Cl-H in hydrogen chloride (Cl) 103.0
  formed: C-Cl in CC(=O)C1=CC1CCl 81.2, H-H in hydrogen ([H][H]) 104.1

C=CCCC(C=C)CC + chloromethane (CCl) → C=CC(C)CC(C=C)CC + hydrogen chloride (Cl): ΔH -9.4 kcal/mol
  broken: C-H in C=CCCC(C=C)CC 85.2, C-Cl in chloromethane (CCl) 83.6
  formed: C-C in C=CC(C)CC(C=C)CC 75.2, H-Cl in hydrogen chloride (Cl) 103.0

CC(C)C(N)=O + chloromethane (CCl) → CC(C)(C)C(N)=O + hydrogen chloride (Cl): ΔH -8.4 kcal/mol
  broken: C-H in CC(C)C(N)=O 91.2, C-Cl in chloromethane (CCl) 83.6
  formed: C-C in CC(C)(C)C(N)=O 80.2, H-Cl in hydrogen chloride (Cl) 103.0